## Reaction energies (computed, gas phase, 298.15 K, ±3 kJ/mol)

reaction                                                                                             type                                                   heat of reaction (kJ/mol)  ΔG (kJ/mol)
COc1ccc(CPc2cccs2)cc1 + chlorine (ClCl) = COc1ccc(CPc2ccc(Cl)s2)cc1 + hydrogen chloride (Cl)         chlorination of the aromatic ring                      -107.7                     -105.2
COc1ccc(CPc2cccs2)cc1 + chlorine (ClCl) = COc1ccc(C(Cl)Pc2cccs2)cc1 + hydrogen chloride (Cl)         chlorination of a saturated carbon                     -114.0                     -110.6
COc1ccc(CPc2cccs2)cc1 + chlorine (ClCl) = ClCOc1ccc(CPc2cccs2)cc1 + hydrogen chloride (Cl)           chlorination of a saturated carbon                     -127.6                     -123.5
COc1ccc(CPc2cccs2)cc1 + nitric acid (O[N+](=O)[O-]) = COc1ccc(CPc2cccs2)cc1[N+](=O)[O-] + water (O)  nitration of the aromatic ring with nitric acid        -109.3                     -101.6
CCC1CCNCC1 + methane (C) = ethane (CC) + CC1CCNCC1                                                   exchange of groups with methane                        8.9                        5.7
CCC1CCNCC1 + chlorine (ClCl) = CC(Cl)C1CCNCC1 + hydrogen chloride (Cl)                               chlorination of a saturated carbon                     -132.7                     -129.5
CCC1CCNCC1 + chlorine (ClCl) = CCC1(Cl)CCNCC1 + hydrogen chloride (Cl)                               chlorination of a saturated carbon                     -142.1                     -137.4
Nc1ccc(C(O)C(O)C=O)cc1 + chlorine (ClCl) = Nc1ccc(C(O)C(O)C=O)c(Cl)c1 + hydrogen chloride (Cl)       chlorination of the aromatic ring                      -124.6                     -121.3
Nc1ccc(C(O)C(O)C=O)cc1 + methylamine (CN) = CN=CC(O)C(O)c1ccc(N)cc1 + water (O)                      imine formation with methylamine                       -21.5                      -16.5
Nc1ccc(C(O)C(O)C=O)cc1 + hydrogen peroxide (OO) = Nc1ccc(C(O)C(O)C(=O)O)cc1 + water (O)              oxidation of the C(=O)-H group with hydrogen peroxide  -363.3                     -355.4
Nc1ccc(C(O)C(O)C=O)cc1 + methanol (CO) = COC(O)C(O)C(O)c1ccc(N)cc1                                   addition of methanol to the carbonyl group             -55.2                      0.5